# Deprotonation enthalpies (computed, gas phase, 298.15 K, ±2 kJ/mol)

## O=[N+]([O-])c1cc2ccc(CO)cc2o1

ion formed: atom | deprotonation enthalpy (kJ/mol)
- O=[N+]([O-])c1cc2ccc(C[O-])cc2o1: O | 1496

## O=[N+]([O-])c1cc2ccc(O)cc2o1

- O=[N+]([O-])c1cc2ccc([O-])cc2o1: O | 1372